Geometry and vibrations (computed, gas phase, Å, at the energy minimum)

**CCO[C@@]1(C(=O)CC(=O)c2ccoc2)CCCN[C@@H](C=O)C1, C16H21NO5**

Vibrational wavenumbers, cm⁻¹: 16, 32, 41, 52, 64, 65, 72, 98, 122, 139, 151, 160, 188, 197, 222, 233, 253, 267, 288, 302, 316, 340, 363, 399, 414, 470, 500, 510, 519, 534, 554, 608, 614, 629, 682, 698, 721, 750, 758, 818, 825, 826, 831, 858, 872, 887, 887, 910, 930, 942, 954, 977, 980, 1022, 1030, 1049, 1064, 1076, 1086, 1104, 1107, 1126, 1142, 1144, 1156, 1187, 1195, 1204, 1217, 1219, 1227, 1260, 1271, 1282, 1298, 1303, 1314, 1327, 1349, 1363, 1366, 1383, 1401, 1404, 1418, 1430, 1430, 1433, 1484, 1486, 1492, 1498, 1500, 1507, 1508, 1512, 1534, 1554, 1610, 1717, 1760, 1777, 2876, 2933, 2960, 2994, 3042, 3046, 3049, 3053, 3064, 3078, 3079, 3090, 3101, 3110, 3130, 3135, 3157, 3274, 3289, 3298, 3528
Zero-point energy: 936 kJ/mol
Entropy at 298.15 K (vibrations below 60 cm^-1 counted as 60): 639.6 J/(mol K)
Rotational constants (GHz): 0.361, 0.197, 0.152

43
CCO[C@@]1(C(=O)CC(=O)c2ccoc2)CCCN[C@@H](C=O)C1
C -3.3958 -0.0696 2.3990
O 1.7725 1.2413 0.3439
H 0.6395 0.0261 2.1434
H 2.5000 0.9852 -2.4325
C -0.5505 0.6227 0.4342
O -4.6551 -0.4549 2.6748
C 2.5477 2.9142 1.8218
H 1.7424 3.2542 -0.1427
H 2.3572 2.2878 2.6913
C -1.1267 -1.1657 2.0802
C 0.5072 -3.0523 -1.4265
H 1.5007 1.9293 -3.5229
O 0.7873 -3.9265 -2.2092
H 1.7982 -0.1837 -4.5603
H 3.5665 2.7333 1.4853
H -0.4532 -1.2685 -1.8762
H -0.5224 1.0505 -2.0919
C 0.7332 0.6345 -0.4196
H 2.4594 3.9590 2.1164
C -4.6304 -1.8153 2.8257
C -3.3810 -2.2924 2.6468
C 1.2092 -0.8160 -0.5762
H 2.2879 -0.7811 -0.7240
C 1.1619 -0.1615 -3.6755
H 0.1207 -0.0635 -4.0218
C 0.4683 1.3437 -1.7431
C 1.4931 1.0743 -2.8451
C 0.6043 -1.5777 -1.7549
C -2.5594 -1.1461 2.3697
O -0.5184 -2.2157 1.9796
H 0.3891 2.4125 -1.5446
H 1.0294 -1.3537 0.3571
H -0.8488 0.9300 2.5149
H 0.5405 2.7588 1.0507
N 1.3870 -1.4025 -2.9560
C 1.5718 2.5985 0.7143
O -1.6347 0.9298 -0.0063
H 1.2501 -2.2078 -3.5540
C -0.4058 0.1610 1.8828
H -3.0536 -3.3145 2.7008
H 0.1323 -3.2827 -0.4146
H -5.5741 -2.2724 3.0557
H -3.2473 0.9773 2.2093

**CN(C)c1ccc2nc(C(F)(F)F)[nH]c2c1, C10H10F3N3**

Vibrational wavenumbers, cm⁻¹: 12, 46, 70, 113, 116, 162, 198, 219, 244, 261, 282, 340, 357, 416, 424, 442, 449, 474, 509, 546, 560, 599, 640, 643, 736, 743, 756, 761, 816, 817, 849, 930, 960, 976, 992, 1087, 1134, 1134, 1155, 1159, 1180, 1193, 1224, 1244, 1264, 1283, 1317, 1334, 1383, 1388, 1449, 1475, 1484, 1492, 1497, 1508, 1518, 1537, 1555, 1595, 1625, 1685, 2978, 2992, 3082, 3095, 3136, 3145, 3207, 3228, 3232, 3675
Zero-point energy: 515 kJ/mol
Entropy at 298.15 K (vibrations below 60 cm^-1 counted as 60): 493.9 J/(mol K)
Rotational constants (GHz): 1.636, 0.233, 0.212

26
CN(C)c1ccc2nc(C(F)(F)F)[nH]c2c1
H -1.9213 1.9821 1.9610
H 0.5591 -0.4235 3.9202
C 1.2336 -0.6493 -1.0834
C 0.6817 -0.5387 -3.1235
F 1.4596 0.3896 -5.1340
H 1.6888 -0.6349 2.2409
F -0.5572 -0.3680 -5.0828
N 1.6842 -0.8856 -2.3729
C -0.0737 -0.1476 -1.0991
H 2.8869 -1.1986 0.1890
N -0.8094 0.2427 2.4738
C 1.1886 -0.5019 1.2956
C 0.6894 -0.5695 -4.6193
H -0.6841 0.6680 4.4943
H -2.4459 1.0984 3.4072
N -0.4091 -0.0814 -2.4327
H -1.7868 0.5823 -0.0177
H -1.2797 0.2108 -2.8368
F 1.1196 -1.7300 -5.0950
H -2.7853 0.4406 1.8155
C -0.0131 0.4653 3.6645
C -0.1478 -0.0097 1.2777
C -2.0479 0.9857 2.4030
H 0.6806 1.3076 3.5605
C 1.8751 -0.8231 0.1440
C -0.7859 0.1887 0.0498

**ONc1cc2ccccc2nn1, C8H7N3O**

Vibrational wavenumbers, cm⁻¹: 80, 128, 183, 195, 284, 345, 371, 426, 454, 472, 516, 529, 566, 630, 687, 731, 763, 788, 803, 854, 871, 902, 945, 982, 1001, 1003, 1028, 1059, 1112, 1150, 1193, 1205, 1283, 1289, 1345, 1397, 1405, 1434, 1479, 1488, 1536, 1592, 1647, 1668, 3181, 3194, 3204, 3215, 3217, 3527, 3822
Zero-point energy: 378 kJ/mol
Entropy at 298.15 K (vibrations below 60 cm^-1 counted as 60): 392.7 J/(mol K)
Rotational constants (GHz): 2.464, 0.630, 0.504

19
ONc1cc2ccccc2nn1
H 1.3678 -0.7002 1.5554
C 1.0207 -0.3106 0.6106
C -0.3344 -0.0541 0.3653
C -0.6695 0.4431 -0.9154
H -1.1170 -0.6406 2.2941
O 3.6492 -1.1739 0.6244
C -2.0194 0.7303 -1.2373
H -3.4523 -0.1292 1.7075
C 1.8929 -0.0536 -0.4185
H 3.6729 -0.4276 -1.2091
N 0.2629 0.6500 -1.8849
C -1.3697 -0.2591 1.3140
C -2.6659 0.0270 0.9825
H -4.0287 0.7429 -0.5398
H 4.2261 -0.7043 1.2313
C -2.9970 0.5266 -0.3035
N 1.5128 0.3993 -1.6399
H -2.2354 1.1060 -2.2270
N 3.2839 -0.1720 -0.3096

**CO/C(CCC#N)=N/Cc1ccccc1, C12H14N2O**

Vibrational wavenumbers, cm⁻¹: 28, 38, 60, 68, 95, 127, 166, 185, 206, 212, 266, 295, 344, 365, 382, 410, 470, 485, 511, 602, 627, 656, 700, 716, 761, 774, 824, 839, 865, 929, 957, 992, 999, 1003, 1009, 1019, 1043, 1049, 1088, 1097, 1106, 1174, 1185, 1198, 1200, 1223, 1225, 1247, 1287, 1310, 1328, 1348, 1355, 1371, 1387, 1477, 1482, 1487, 1490, 1494, 1509, 1519, 1532, 1632, 1652, 1725, 2297, 3026, 3058, 3066, 3083, 3085, 3117, 3137, 3146, 3168, 3171, 3180, 3190, 3199, 3210
Zero-point energy: 630 kJ/mol
Entropy at 298.15 K (vibrations below 60 cm^-1 counted as 60): 505.5 J/(mol K)
Rotational constants (GHz): 0.722, 0.502, 0.356

29
CO/C(CCC#N)=N/Cc1ccccc1
C -0.7687 1.5164 1.5110
C 0.1789 2.4568 1.9078
C 0.7411 2.8481 -0.3983
H 1.3887 -0.1043 0.5057
H -0.3460 1.6831 -1.8384
H -2.7754 0.6328 -0.8062
C -0.5016 -1.6271 -0.7301
H 1.6798 3.8464 1.2579
H 0.3123 -3.2194 -3.4135
C 1.9179 -1.2470 2.1604
H 1.3262 3.3666 -1.1449
O 0.1057 -2.5144 -1.5443
N -1.3487 -0.8027 -1.1877
C -0.2602 -2.4411 -2.9215
N 2.2831 -1.3249 3.2547
H 2.1127 -1.6680 0.1252
H 0.0775 -2.8431 0.9071
C -0.9644 1.2281 0.1631
H -1.3275 -2.6100 -3.0406
H -0.0150 -1.4628 -3.3286
C -1.9469 0.1683 -0.2725
C 0.0204 -1.7819 0.6707
C -0.2034 1.9085 -0.7899
H -1.3501 0.9928 2.2597
C 1.4183 -1.1567 0.7898
C 0.9387 3.1212 0.9535
H 0.3295 2.6586 2.9587
H -0.6515 -1.3077 1.3806
H -2.3715 -0.3168 0.6106

**CO/C(CCC#N)=N\Cc1ccccc1, C12H14N2O**

Vibrational wavenumbers, cm⁻¹: 14, 20, 50, 62, 69, 110, 120, 178, 200, 205, 218, 244, 308, 372, 375, 410, 462, 486, 548, 569, 588, 627, 660, 708, 741, 793, 829, 859, 862, 914, 955, 988, 990, 1005, 1019, 1040, 1049, 1064, 1088, 1106, 1127, 1171, 1177, 1180, 1195, 1198, 1230, 1250, 1257, 1314, 1321, 1325, 1349, 1392, 1420, 1471, 1472, 1483, 1487, 1489, 1514, 1516, 1534, 1634, 1656, 1743, 2298, 3009, 3044, 3051, 3053, 3090, 3092, 3123, 3140, 3165, 3166, 3181, 3191, 3203, 3210
Zero-point energy: 627 kJ/mol
Entropy at 298.15 K (vibrations below 60 cm^-1 counted as 60): 521.0 J/(mol K)
Rotational constants (GHz): 0.930, 0.277, 0.217

29
CO/C(CCC#N)=N\Cc1ccccc1
H 0.4179 2.6873 -2.1410
C -1.7053 -2.6012 1.1847
C 0.8661 2.3649 -1.1998
C 3.0607 2.2434 -2.2969
N 3.8049 2.8513 -2.9396
C -0.1420 -4.4176 1.4240
O -1.2970 2.2505 -0.0356
H 1.4568 -1.4982 0.7611
C 0.6468 -2.1857 0.9562
C 2.0942 1.5061 -1.4830
C -0.1478 1.6139 -0.3838
H -1.6183 3.5693 -1.6169
H 0.0594 -5.4644 1.6017
C 0.9045 -3.5325 1.1905
H -2.7268 -2.2414 1.1746
C -0.6610 -1.7073 0.9541
H -1.9415 -0.1389 0.2673
H -2.2723 -4.6288 1.5919
C -1.4508 -3.9477 1.4195
H -2.5095 3.8486 -0.1114
H 2.5669 1.2023 -0.5517
N 0.0672 0.4209 -0.0240
C -1.5514 3.5613 -0.5301
H 1.9244 -3.8911 1.1880
H -0.7912 4.2681 -0.2018
H -1.0586 0.2444 1.7259
H 1.1642 3.2736 -0.6739
H 1.8065 0.5941 -2.0007
C -0.9673 -0.2453 0.7510